## Tautomeric equilibria, calculated (isolated molecules, 298.15 K, ±2 kJ/mol)

| tautomer A | tautomer B | ΔH (A to B) (kJ/mol) | ΔG (A to B) (kJ/mol) |
| --- | --- | --- | --- |
| CCOC1CCCC1S(=O)(=O)Nc1ncsn1 | CCOC1CCCC1S(=O)(=O)N=c1ncs[nH]1 | 49 | 51 |
| CC(=O)CC1CCC=CC1c1ccc(C)cc1 | CC(O)=CC1CCC=CC1c1ccc(C)cc1 | 37 | 41 |
| CC(=O)CC1CCC=CC1c1ccc(C)cc1 | C=C(O)CC1CCC=CC1c1ccc(C)cc1 | 50 | 53 |
| CC(C)C1COC(=O)C1 | CC(C)C1C=C(O)OC1 | 102 | 102 |
| CP(C)c1ccc(OCCO)nc1NN | CP(C)c1ccc(OCCO)[nH]c1=NN | 59 | 54 |
| CN(C)CC=CC(=O)CC(F)(F)F | CN(C)CC=CC(O)=CC(F)(F)F | 30 | 30 |
| O=C(CO)c1cccc(O)c1 | OC=C(O)c1cccc(O)c1 | 43 | 41 |
| O=C(CO)c1cccc(O)c1 | O=C1C=CC=C(C(=O)CO)C1 | 77 | 73 |
| O=C(CO)c1cccc(O)c1 | O=CC(=O)C1=CCC=C(O)C1 | 114 | 110 |
| O=C(CO)c1cccc(O)c1 | O=C1C=CCC(C(O)=CO)=C1 | 101 | 99 |